Reaction enthalpies from bond strengths (calculated, isolated molecules, 298.15 K, bond dissociation enthalpies in kcal/mol, ±0.5 kcal/mol)

C=C(C)C1CCCCC1 + BrBr → C=C(C)Br + BrC1CCCCC1
Broken: C-C in C=C(C)C1CCCCC1 96.9, Br-Br in BrBr 46.0
Formed: C-Br in C=C(C)Br 79.0, C-Br in BrC1CCCCC1 72.4
ΔH = 142.9 - 151.4 = -8.5 kcal/mol